Relaxed molecules: computed positions (Å); atoms in the order of the SMILES, hydrogens last

## Cc1ccc(CN(C=O)CC2CC2)cc1

atom  x (Å)   y (Å)   z (Å)
C1    -0.998  -2.757  3.607
C2    -0.553  -2.163  2.300
C3    0.749   -1.703  2.125
C4    1.160   -1.171  0.905
C5    0.281   -1.093  -0.168
C6    0.742   -0.542  -1.497
N7    -0.219  0.356   -2.104
C8    -0.728  0.101   -3.336
O9    -1.497  0.817   -3.946
C10   -0.574  1.585   -1.414
C11   0.560   2.571   -1.352
C12   1.533   2.514   -0.205
C13   0.525   3.625   -0.285
C14   -1.026  -1.547  0.004
C15   -1.435  -2.074  1.221
H16   -0.993  -3.846  3.560
H17   -2.011  -2.444  3.855
H18   -0.340  -2.456  4.419
H19   1.447   -1.751  2.950
H20   2.174   -0.809  0.793
H21   0.908   -1.360  -2.200
H22   1.697   -0.030  -1.362
H23   -0.369  -0.858  -3.742
H24   -1.420  2.005   -1.954
H25   -0.896  1.336   -0.400
H26   0.955   2.869   -2.315
H27   1.371   1.752   0.544
H28   2.568   2.753   -0.400
H29   0.875   4.613   -0.538
H30   -0.301  3.598   0.409
H31   -1.729  -1.476  -0.816
H32   -2.454  -2.417  1.339

Bonds of each atom but hydrogen, with their lengths:
C1: C2 1.503, H16 1.090, H17 1.089, H18 1.088
C2: C1 1.503, C3 1.392, C15 1.396
C3: C2 1.392, C4 1.393, H19 1.082
C4: C3 1.393, C5 1.389, H20 1.082
C5: C4 1.389, C6 1.511, C14 1.394
C6: C5 1.511, N7 1.449, H21 1.091, H22 1.092
N7: C6 1.449, C8 1.357, C10 1.453
C8: N7 1.357, O9 1.215, H23 1.102
O9: C8 1.215
C10: N7 1.453, C11 1.504, H24 1.088, H25 1.093
C11: C10 1.504, C12 1.505, C13 1.500, H26 1.083
C12: C11 1.505, C13 1.502, H27 1.081, H28 1.080
C13: C11 1.500, C12 1.502, H29 1.078, H30 1.079
C14: C5 1.394, C15 1.388, H31 1.082
C15: C2 1.396, C14 1.388, H32 1.082

## C=CC[C@H](CCOC)C(=O)O

atom  x (Å)   y (Å)   z (Å)
C1    -1.981  -1.892  -1.929
C2    -0.801  -2.477  -1.732
C3    0.357   -1.915  -0.964
C4    0.104   -0.593  -0.247
C5    1.414   -0.058  0.343
C6    1.262   1.271   1.045
O7    0.809   2.225   0.110
C8    0.577   3.474   0.716
C9    -0.878  -0.800  0.881
O10   -0.780  -1.648  1.730
O11   -1.882  0.103   0.880
H12   -2.221  -0.917  -1.527
H13   -2.749  -2.386  -2.507
H14   -0.632  -3.457  -2.165
H15   1.200   -1.779  -1.648
H16   0.682   -2.651  -0.223
H17   -0.300  0.150   -0.932
H18   1.810   -0.790  1.050
H19   2.137   0.051   -0.467
H20   0.547   1.196   1.875
H21   2.223   1.587   1.469
H22   0.218   4.149   -0.055
H23   1.496   3.879   1.150
H24   -0.177  3.392   1.504
H25   -2.435  -0.115  1.642

Bonds of each atom but hydrogen, with their lengths:
C1: C2 1.332, H12 1.082, H13 1.081
C2: C1 1.332, C3 1.499, H14 1.085
C3: C2 1.499, C4 1.525, H15 1.094, H16 1.094
C4: C3 1.525, C5 1.533, C9 1.510, H17 1.088
C5: C4 1.533, C6 1.511, H18 1.092, H19 1.091
C6: C5 1.511, O7 1.411, H20 1.098, H21 1.097
O7: C6 1.411, C8 1.408
C8: O7 1.408, H22 1.086, H23 1.094, H24 1.094
C9: C4 1.510, O10 1.204, O11 1.350
O10: C9 1.204
O11: C9 1.350, H25 0.966

C4 [C@H]: H17, C5, C9 anticlockwise seen from C3

## CC(=O)N[C@H]1COC(=O)[C@H]1N(C)C

atom  x (Å)   y (Å)   z (Å)
C1    -3.313  -0.701  1.120
C2    -2.068  0.064   1.484
O3    -2.036  0.875   2.395
N4    -0.968  -0.200  0.730
C5    0.239   0.574   0.904
C6    0.976   0.186   2.178
O7    1.708   -1.005  1.841
C8    1.844   -1.113  0.504
O9    2.376   -2.055  -0.009
C10   1.249   0.139   -0.156
N11   0.671   -0.071  -1.467
C12   1.660   -0.523  -2.445
C13   0.077   1.173   -1.945
H14   -4.036  -0.006  0.697
H15   -3.742  -1.118  2.027
H16   -3.124  -1.499  0.406
H17   -1.037  -0.748  -0.112
H18   0.016   1.641   0.899
H19   1.680   0.961   2.480
H20   0.303   -0.045  2.996
H21   2.061   0.888   -0.178
H22   2.452   0.226   -2.588
H23   2.107   -1.455  -2.124
H24   1.155   -0.672  -3.397
H25   -0.721  1.501   -1.282
H26   0.822   1.979   -2.024
H27   -0.348  1.002   -2.932

Bonds of each atom but hydrogen, with their lengths:
C1: C2 1.506, H14 1.088, H15 1.087, H16 1.087
C2: C1 1.506, O3 1.220, N4 1.359
O3: C2 1.220
N4: C2 1.359, C5 1.444, H17 1.007
C5: N4 1.444, C6 1.522, C10 1.527, H18 1.090
C6: C5 1.522, O7 1.438, H19 1.090, H20 1.084
O7: C6 1.438, C8 1.348
C8: O7 1.348, O9 1.197, C10 1.535
O9: C8 1.197
C10: C5 1.527, C8 1.535, N11 1.448, H21 1.105
N11: C10 1.448, C12 1.463, C13 1.459
C12: N11 1.463, H22 1.099, H23 1.082, H24 1.088
C13: N11 1.459, H25 1.088, H26 1.100, H27 1.088

## CC(C)CCN=[N+]=[N-]

atom  x (Å)   y (Å)   z (Å)
C1    0.599   0.247   -1.706
C2    -0.434  0.048   -0.604
C3    -1.625  -0.750  -1.121
C4    0.162   -0.653  0.615
C5    1.333   0.068   1.263
N6    1.014   1.456   1.663
N7    0.047   1.552   2.418
N8    -0.833  1.759   3.108
H9    0.137   0.695   -2.587
H10   1.029   -0.711  -2.006
H11   1.410   0.903   -1.392
H12   -0.791  1.032   -0.289
H13   -2.380  -0.878  -0.346
H14   -1.306  -1.741  -1.448
H15   -2.091  -0.252  -1.971
H16   -0.623  -0.801  1.363
H17   0.503   -1.652  0.326
H18   1.682   -0.487  2.137
H19   2.169   0.164   0.578

Bonds of each atom but hydrogen, with their lengths:
C1: C2 1.524, H9 1.091, H10 1.092, H11 1.089
C2: C1 1.524, C3 1.524, C4 1.527, H12 1.093
C3: C2 1.524, H13 1.090, H14 1.091, H15 1.090
C4: C2 1.527, C5 1.520, H16 1.094, H17 1.094
C5: C4 1.520, N6 1.479, H18 1.093, H19 1.085
N6: C5 1.479, N7 1.231
N7: N6 1.231, N8 1.137
N8: N7 1.137